Calculated heats of reaction (isolated molecules, 298.15 K, machine-learned potential, ±0.04 eV)

reaction: type, reaction enthalpy (eV), Gibbs energy of reaction (eV)
CSc1cccc2ccccc12 + O[N+](=O)[O-] = CSc1cccc2ccc([N+](=O)[O-])cc12 + O: nitration of the aromatic ring with nitric acid, -1.328, -1.270
NC(Br)C(=O)OCCl + C = CC(=O)OCCl + NCBr: exchange of groups with methane, 0.101, -0.039
CC(=O)Oc1cccnc1C(N)=O + O[N+](=O)[O-] = CC(=O)Oc1ccc([N+](=O)[O-])nc1C(N)=O + O: nitration of the aromatic ring with nitric acid, -1.222, -1.159
Clc1ccc2ccc(Br)nc2c1 + O[N+](=O)[O-] = O=[N+]([O-])c1cc(Br)nc2cc(Cl)ccc12 + O: nitration of the aromatic ring with nitric acid, -1.011, -0.953